Conformers (computed, gas phase, atoms numbered as in the SMILES, hydrogens last, from a machine-learned potential, ±0.1 kcal/mol)

**O=Cc1cccc(N(/C=N\O)c2cncc([N+](=O)[O-])n2)c1**

conformer: shape | relative energy (kcal/mol)
1: O1-C2-C3-C4 -179°; C6-C7-N8-C9 137°; C7-N8-C9-N10 140°; C9-N10-O11-H27 -176°; C7-N8-C12-C13 155° | 0.00
2: O1-C2-C3-C4 180°; C6-C7-N8-C9 50°; C7-N8-C9-N10 36°; C9-N10-O11-H27 177°; C7-N8-C12-C13 6° | 0.00
3: O1-C2-C3-C4 0°; C6-C7-N8-C9 -129°; C7-N8-C9-N10 35°; C9-N10-O11-H27 178°; C7-N8-C12-C13 6° | 0.05
4: O1-C2-C3-C4 2°; C6-C7-N8-C9 -41°; C7-N8-C9-N10 139°; C9-N10-O11-H27 -178°; C7-N8-C12-C13 157° | 0.25

**CN(C)c1nccc2ccc(S)cc12**

1: C1-N2-C4-N5 116°; C10-C11-S12-H25 179° | 0.00
2: C1-N2-C4-N5 13°; C10-C11-S12-H25 -27° | 0.09